**Geometry and vibrations (computed, gas phase, Å, at the energy minimum)**

CC(=O)C[C@@H]1CC[C@H]1[C@H](CCc1cncc2nncnc12)[N+](=O)[O-], C16H19N5O3:

Vibrational wavenumbers, cm⁻¹: 16, 18, 25, 31, 40, 58, 61, 92, 108, 112, 136, 151, 169, 178, 202, 232, 256, 271, 291, 319, 356, 375, 402, 428, 445, 460, 469, 479, 503, 509, 547, 586, 610, 619, 680, 688, 694, 718, 737, 784, 796, 830, 841, 847, 850, 875, 900, 917, 931, 948, 950, 970, 977, 982, 985, 991, 1015, 1030, 1064, 1079, 1109, 1119, 1128, 1139, 1149, 1153, 1168, 1196, 1207, 1214, 1231, 1256, 1265, 1270, 1277, 1284, 1293, 1313, 1319, 1324, 1339, 1359, 1376, 1386, 1394, 1408, 1413, 1415, 1421, 1426, 1441, 1458, 1474, 1483, 1486, 1487, 1490, 1508, 1522, 1549, 1599, 1618, 1634, 1772, 3015, 3028, 3040, 3051, 3052, 3058, 3062, 3083, 3092, 3104, 3108, 3111, 3115, 3127, 3155, 3164, 3179, 3182, 3207
Zero-point energy: 216.5 kcal/mol
Entropy at 298.15 K (vibrations below 60 cm^-1 counted as 60): 651.0 J/(mol K)
Rotational constants (GHz): 0.513, 0.123, 0.114

43
CC(=O)C[C@@H]1CC[C@H]1[C@H](CCc1cncc2nncnc12)[N+](=O)[O-] C16H19N5O3
H 3.531 -0.087 -0.401
H -0.198 0.226 -5.791
C -2.329 -1.039 3.558
H -2.796 -2.715 4.800
H -2.738 2.586 1.623
H -2.854 0.723 -0.660
C -2.623 1.517 1.454
H -1.796 -1.465 5.595
O 0.395 -2.097 1.739
O 1.882 -0.522 1.758
C 0.101 -0.322 0.244
C 0.086 -1.193 -0.998
H -1.849 -0.934 0.888
H -1.073 -2.525 4.395
N 3.871 1.477 -1.715
N 0.859 -1.042 1.333
H -0.514 -0.681 -1.751
C 3.518 2.051 -2.835
C 3.205 0.345 -1.339
C -1.276 -0.014 0.782
N 2.167 2.188 -4.807
C -2.118 1.063 0.064
H -0.556 1.557 2.067
C 2.479 1.539 -3.656
N 1.215 1.706 -5.546
C 2.184 -0.251 -2.041
H -0.418 -2.129 -0.755
H -0.404 -0.153 3.720
N 0.809 -0.119 -4.035
H 1.370 -2.180 -2.396
C 0.580 0.571 -5.126
C -1.990 -2.000 4.666
C 1.802 0.377 -3.255
H 0.672 0.593 0.090
C -1.379 0.836 2.069
H -1.726 0.877 4.194
C -1.410 0.159 3.428
C 1.479 -1.486 -1.563
O -3.275 -1.219 2.821
H 4.037 2.948 -3.147
H 2.093 -1.979 -0.807
H -1.481 1.820 -0.395
H -3.533 0.993 1.730

CC(=O)Oc1ccc(Br)c([N+](=O)[O-])c1, C8H6BrNO4:

Vibrational wavenumbers, cm⁻¹: 33, 48, 53, 72, 90, 140, 158, 172, 235, 247, 329, 351, 391, 433, 439, 505, 571, 591, 622, 678, 696, 732, 769, 810, 838, 882, 918, 972, 978, 1030, 1059, 1072, 1135, 1164, 1238, 1243, 1286, 1312, 1389, 1411, 1435, 1480, 1487, 1512, 1594, 1627, 1649, 1831, 3069, 3144, 3187, 3214, 3229, 3233
Zero-point energy: 84.0 kcal/mol
Entropy at 298.15 K (vibrations below 60 cm^-1 counted as 60): 492.5 J/(mol K)
Rotational constants (GHz): 1.059, 0.267, 0.222

20
CC(=O)Oc1ccc(Br)c([N+](=O)[O-])c1 C8H6BrNO4
C 0.830 1.985 0.119
O 1.941 3.924 -0.435
H 0.643 -1.591 1.518
O -0.438 -1.251 -0.916
H -2.672 -3.643 -0.989
C 1.392 1.716 1.362
O -1.816 -1.945 0.739
O -0.127 3.700 -1.064
C 0.182 1.000 -0.612
C 0.695 -0.588 1.126
H -1.049 -3.650 -1.726
C 0.131 -0.284 -0.107
H -0.266 1.242 -1.564
C -1.419 -2.048 -0.384
H 1.727 0.201 2.828
Br 2.187 3.026 2.446
C -1.886 -3.029 -1.412
C 1.308 0.417 1.857
N 0.887 3.314 -0.499
H -2.249 -2.496 -2.288

CCc1ncno1, C4H6N2O:

Vibrational wavenumbers, cm⁻¹: 13, 152, 215, 357, 384, 650, 664, 770, 793, 915, 923, 972, 982, 1024, 1082, 1098, 1191, 1248, 1280, 1338, 1381, 1417, 1487, 1508, 1510, 1531, 1631, 3052, 3078, 3124, 3137, 3144, 3274
Zero-point energy: 64.8 kcal/mol
Entropy at 298.15 K (vibrations below 60 cm^-1 counted as 60): 334.5 J/(mol K)
Rotational constants (GHz): 7.131, 2.006, 1.770

13
CCc1ncno1 C4H6N2O
O -1.482 -0.052 -0.659
H 1.076 -1.300 0.924
C -0.395 -0.024 -2.471
C -0.202 -0.374 -0.439
H -0.591 -1.139 1.481
C 0.584 0.667 1.681
H 1.408 1.166 1.174
H -0.265 1.347 1.710
N -1.603 0.183 -2.036
H -0.159 0.077 -3.515
C 0.219 -0.631 0.961
N 0.523 -0.376 -1.514
H 0.888 0.455 2.704

COC(=O)c1nc2ccc(OC(C)=O)cc2[nH]1, C11H10N2O4:

Vibrational wavenumbers, cm⁻¹: 25, 41, 58, 71, 83, 95, 119, 150, 169, 225, 261, 284, 289, 346, 366, 388, 431, 441, 531, 546, 550, 593, 618, 639, 655, 683, 767, 784, 802, 814, 836, 853, 866, 926, 966, 973, 976, 1030, 1039, 1071, 1132, 1154, 1185, 1192, 1226, 1246, 1251, 1292, 1300, 1351, 1378, 1409, 1460, 1477, 1480, 1487, 1488, 1498, 1506, 1532, 1572, 1633, 1677, 1767, 1823, 3068, 3069, 3143, 3152, 3184, 3189, 3205, 3220, 3228, 3657
Zero-point energy: 127.2 kcal/mol
Entropy at 298.15 K (vibrations below 60 cm^-1 counted as 60): 528.0 J/(mol K)
Rotational constants (GHz): 1.640, 0.190, 0.174

27
COC(=O)c1nc2ccc(OC(C)=O)cc2[nH]1 C11H10N2O4
H -3.515 -0.207 0.756
C -0.420 1.189 0.595
O 3.969 -1.316 -0.887
O -1.892 3.504 -0.344
C -1.777 1.035 0.787
O 2.960 -3.297 -1.247
H 2.347 0.449 -0.119
H -2.274 -2.241 -0.015
C -2.548 3.274 0.631
H -3.175 4.345 2.358
H -4.485 3.824 1.311
O -2.557 2.076 1.283
H 4.938 -3.745 -0.801
C -3.475 4.228 1.319
C 4.236 -3.828 -1.627
C -2.451 -0.178 0.575
H 0.071 2.136 0.754
N 1.568 -0.186 -0.139
N 0.516 -2.137 -0.482
C -0.391 -1.186 -0.059
C 2.984 -2.019 -0.900
C 1.657 -1.498 -0.514
C -1.768 -1.301 0.152
C 0.253 0.047 0.162
H 4.626 -3.288 -2.485
H -3.450 5.184 0.810
H 4.052 -4.866 -1.874

CS(=O)(=O)c1ccc(-c2ccccc2)nc1, C12H11NO2S:

Vibrational wavenumbers, cm⁻¹: 32, 43, 61, 94, 125, 179, 212, 219, 229, 313, 336, 387, 404, 410, 414, 438, 483, 521, 553, 573, 623, 646, 678, 705, 751, 768, 795, 810, 860, 865, 944, 969, 975, 978, 994, 1003, 1011, 1017, 1036, 1039, 1066, 1103, 1134, 1155, 1175, 1194, 1204, 1261, 1294, 1323, 1334, 1353, 1356, 1382, 1400, 1460, 1462, 1482, 1503, 1538, 1599, 1629, 1633, 1652, 3060, 3166, 3175, 3182, 3188, 3189, 3198, 3202, 3208, 3216, 3217
Zero-point energy: 130.4 kcal/mol
Entropy at 298.15 K (vibrations below 60 cm^-1 counted as 60): 489.7 J/(mol K)
Rotational constants (GHz): 1.786, 0.201, 0.190

27
CS(=O)(=O)c1ccc(-c2ccccc2)nc1 C12H11NO2S
C -1.896 0.486 -4.353
C -2.503 -0.366 -3.436
C -0.145 -0.159 -0.508
S 1.450 -0.889 3.616
H 1.878 1.416 3.865
C -0.145 0.937 -2.762
H -2.404 -1.218 -1.462
C 1.271 0.687 4.395
H 1.629 0.560 5.414
C -0.481 -0.768 1.679
H -3.420 -0.877 -3.696
O 0.546 -1.796 4.255
N -0.982 -0.550 0.466
H 2.805 -0.144 1.179
H -0.250 1.816 -4.713
H -2.341 0.642 -5.325
O 2.851 -1.178 3.535
H 0.759 1.470 -2.501
H -1.170 -1.100 2.444
C -0.719 1.141 -4.011
C 1.747 -0.229 0.972
C 1.231 -0.009 -0.292
H 1.885 0.250 -1.111
C -1.937 -0.565 -2.184
C -0.746 0.079 -1.838
H 0.221 0.967 4.391
C 0.867 -0.602 1.980

COc1ccc(S)nc1, C6H7NOS:

Vibrational wavenumbers, cm⁻¹: 78, 129, 200, 222, 258, 299, 348, 384, 425, 494, 523, 627, 656, 744, 828, 843, 905, 905, 978, 1032, 1077, 1135, 1166, 1184, 1214, 1265, 1312, 1319, 1405, 1480, 1507, 1515, 1520, 1608, 1644, 2722, 3024, 3093, 3163, 3196, 3205, 3212
Zero-point energy: 75.5 kcal/mol
Entropy at 298.15 K (vibrations below 60 cm^-1 counted as 60): 379.9 J/(mol K)
Rotational constants (GHz): 4.817, 0.723, 0.631

16
COc1ccc(S)nc1 C6H7NOS
C 1.070 0.544 -0.924
C -0.527 -0.332 0.624
H -1.529 -0.617 0.910
O -1.166 0.409 -1.609
H -3.084 0.303 -2.193
S 2.912 -0.454 2.490
C 2.042 0.348 0.032
H -2.597 -1.002 -1.089
H 3.072 0.607 -0.164
C 1.665 -0.195 1.267
C -2.506 0.063 -1.308
H 1.303 0.959 -1.894
H 2.057 -0.945 3.391
N 0.418 -0.526 1.558
C -0.251 0.197 -0.630
H -2.879 0.641 -0.461